Calculated conformers of CCNCS (isolated molecules, atoms numbered as in the SMILES, hydrogens last, machine-learned potential, ±0.004 eV)

{"conformer": "1", "shape": "C1-C2-N3-C4 -178°; C2-N3-C4-S5 -65°; N3-C4-S5-H14 75°", "energy_above_the_lowest_ev": 0.000}
{"conformer": "2", "shape": "C1-C2-N3-C4 176°; C2-N3-C4-S5 -64°; N3-C4-S5-H14 -78°", "energy_above_the_lowest_ev": 0.012}
{"conformer": "3", "shape": "C1-C2-N3-C4 -66°; C2-N3-C4-S5 -60°; N3-C4-S5-H14 76°", "energy_above_the_lowest_ev": 0.027}
{"conformer": "4", "shape": "C1-C2-N3-C4 -68°; C2-N3-C4-S5 -58°; N3-C4-S5-H14 -72°", "energy_above_the_lowest_ev": 0.038}
{"conformer": "5", "shape": "C1-C2-N3-C4 178°; C2-N3-C4-S5 -174°; N3-C4-S5-H14 -58°", "energy_above_the_lowest_ev": 0.069}